Calculated electron affinities of radicals (gas phase, 298.15 K, ±2 kJ/mol)

{"radical": "[O]C(CBr)CCc1ccccc1", "anion": "[O-]C(CBr)CCc1ccccc1", "electron_affinity_kj_per_mol": 264.7}
{"radical": "C=C(C)C[N]C(=O)CCC(C)=O", "anion": "C=C(C)C[N-]C(=O)CCC(C)=O", "electron_affinity_kj_per_mol": 292.4}
{"radical": "C=C(C)CNC(=O)[CH]CC(C)=O", "anion": "C=C(C)CNC(=O)[CH-]CC(C)=O", "electron_affinity_kj_per_mol": 193.4}
{"radical": "C=C(C)CNC(=O)C[CH]C(C)=O", "anion": "C=C(C)CNC(=O)C[CH-]C(C)=O", "electron_affinity_kj_per_mol": 240.3}
{"radical": "[CH2]C(=O)CCC(=O)NCC(=C)C", "anion": "C=C(C)CNC(=O)CCC([CH2-])=O", "electron_affinity_kj_per_mol": 246.5}
{"radical": "[NH]S(=O)(=O)C(F)=CC(Sc1ccccc1)c1cccnn1", "anion": "[NH-]S(=O)(=O)C(F)=CC(Sc1ccccc1)c1cccnn1", "electron_affinity_kj_per_mol": 384.3}
{"radical": "CN(C)CC([O])CCc1ccccc1", "anion": "CN(C)CC([O-])CCc1ccccc1", "electron_affinity_kj_per_mol": 215.7}
{"radical": "[CH2]C(=O)C=C(CC(C)=O)C1CC1", "anion": "[CH2-]C(=O)C=C(CC(C)=O)C1CC1", "electron_affinity_kj_per_mol": 222.3}
{"radical": "CC(=O)[CH]C(=CC(C)=O)C1CC1", "anion": "CC(=O)C=C([CH-]C(C)=O)C1CC1", "electron_affinity_kj_per_mol": 224.3}
{"radical": "[CH2]C(=O)CC(=CC(C)=O)C1CC1", "anion": "[CH2-]C(=O)CC(=CC(C)=O)C1CC1", "electron_affinity_kj_per_mol": 216.5}